Computed tautomeric equilibria (gas phase, 298.15 K, ±0.4 kcal/mol)

tautomer A,tautomer B,ΔH (A to B) (kcal/mol),ΔG (A to B) (kcal/mol),B at equilibrium (%)
COC(O)=CSSCCN,COC(=O)CSSCCN,-17.7,-18.8,>99
COC(O)=CSSCF,COC(=O)CSSCF,-21.3,-20.9,>99
COC(O)=CSSCc1ccc(F)cc1,COC(=O)CSSCc1ccc(F)cc1,-19.7,-20.2,>99
COCSSC=CO,COCSSCC=O,-3.3,-4.4,>99